Computed conformers of NCc1ccc(CCO)s1 (gas phase, atoms numbered as in the SMILES, hydrogens last, ±0.1 kcal/mol)

conformer,shape,relative energy (kcal/mol)
1,H11-N1-C2-C3 53°; N1-C2-C3-C4 -103°; C5-C6-C7-C8 -94°; C6-C7-C8-O9 61°; C7-C8-O9-H21 -56°,0.00
2,H11-N1-C2-C3 176°; N1-C2-C3-C4 -25°; C5-C6-C7-C8 -96°; C6-C7-C8-O9 61°; C7-C8-O9-H21 -55°,0.65
3,H11-N1-C2-C3 175°; N1-C2-C3-C4 -27°; C5-C6-C7-C8 92°; C6-C7-C8-O9 -61°; C7-C8-O9-H21 54°,0.70
4,H11-N1-C2-C3 178°; N1-C2-C3-C4 63°; C5-C6-C7-C8 -91°; C6-C7-C8-O9 61°; C7-C8-O9-H21 -54°,1.29
5,H11-N1-C2-C3 -53°; N1-C2-C3-C4 105°; C5-C6-C7-C8 -105°; C6-C7-C8-O9 180°; C7-C8-O9-H21 180°,1.52